# Conformers, computed (isolated molecules, atoms numbered as in the SMILES, hydrogens last, machine-learned potential, ±0.4 kJ/mol)

## COc1ccc([C@H]2C[C@@H]2C=O)cc1

{"conformer": "1", "shape": "C1-O2-C3-C4 -179°; C5-C6-C7-C8 -148°; C8-C9-C10-O11 -30°", "energy_above_the_lowest_kj_per_mol": 0.0}
{"conformer": "2", "shape": "C1-O2-C3-C4 1°; C5-C6-C7-C8 49°; C8-C9-C10-O11 -30°", "energy_above_the_lowest_kj_per_mol": 0.5}
{"conformer": "3", "shape": "C1-O2-C3-C4 0°; C5-C6-C7-C8 -133°; C8-C9-C10-O11 -32°", "energy_above_the_lowest_kj_per_mol": 0.8}
{"conformer": "4", "shape": "C1-O2-C3-C4 -1°; C5-C6-C7-C8 -134°; C8-C9-C10-O11 148°", "energy_above_the_lowest_kj_per_mol": 1.7}

## COc1ccc([C@H]2C[C@H]2CN)cc1

{"conformer": "1", "shape": "C1-O2-C3-C4 0°; C5-C6-C7-C8 14°; C8-C9-C10-N11 153°; C9-C10-N11-H25 175°", "energy_above_the_lowest_kj_per_mol": 0.0}
{"conformer": "2", "shape": "C1-O2-C3-C4 180°; C5-C6-C7-C8 -167°; C8-C9-C10-N11 152°; C9-C10-N11-H25 -60°", "energy_above_the_lowest_kj_per_mol": 1.5}
{"conformer": "3", "shape": "C1-O2-C3-C4 1°; C5-C6-C7-C8 35°; C8-C9-C10-N11 -87°; C9-C10-N11-H25 61°", "energy_above_the_lowest_kj_per_mol": 4.1}
{"conformer": "4", "shape": "C1-O2-C3-C4 -179°; C5-C6-C7-C8 38°; C8-C9-C10-N11 -82°; C9-C10-N11-H25 -61°", "energy_above_the_lowest_kj_per_mol": 5.1}
{"conformer": "5", "shape": "C1-O2-C3-C4 -179°; C5-C6-C7-C8 -141°; C8-C9-C10-N11 19°; C9-C10-N11-H25 -60°", "energy_above_the_lowest_kj_per_mol": 7.7}

## COc1ccc([C@H]2C[C@@H]2CN)cc1

{"conformer": "1", "shape": "C1-O2-C3-C4 1°; C5-C6-C7-C8 149°; C8-C9-C10-N11 -150°; C9-C10-N11-H25 53°", "energy_above_the_lowest_kj_per_mol": 0.0}
{"conformer": "2", "shape": "C1-O2-C3-C4 -1°; C5-C6-C7-C8 -37°; C8-C9-C10-N11 85°; C9-C10-N11-H25 -62°", "energy_above_the_lowest_kj_per_mol": 1.4}
{"conformer": "3", "shape": "C1-O2-C3-C4 1°; C5-C6-C7-C8 -114°; C8-C9-C10-N11 -153°; C9-C10-N11-H25 -179°", "energy_above_the_lowest_kj_per_mol": 2.0}
{"conformer": "4", "shape": "C1-O2-C3-C4 178°; C5-C6-C7-C8 -123°; C8-C9-C10-N11 -153°; C9-C10-N11-H25 63°", "energy_above_the_lowest_kj_per_mol": 2.4}
{"conformer": "5", "shape": "C1-O2-C3-C4 -180°; C5-C6-C7-C8 -127°; C8-C9-C10-N11 -150°; C9-C10-N11-H25 -63°", "energy_above_the_lowest_kj_per_mol": 2.9}

## COc1ccc([C@H]2C[C@@H]2N(C)C)cc1

{"conformer": "1", "shape": "C1-O2-C3-C4 -179°; C5-C6-C7-C8 -138°; C8-C9-N10-C11 84°", "energy_above_the_lowest_kj_per_mol": 0.0}
{"conformer": "2", "shape": "C1-O2-C3-C4 0°; C5-C6-C7-C8 -128°; C8-C9-N10-C11 84°", "energy_above_the_lowest_kj_per_mol": 0.3}
{"conformer": "3", "shape": "C1-O2-C3-C4 -1°; C5-C6-C7-C8 -141°; C8-C9-N10-C11 83°", "energy_above_the_lowest_kj_per_mol": 0.5}

## COc1ccc([C@H]2C[C@@H]2OC(C)=O)cc1

{"conformer": "1", "shape": "C1-O2-C3-C4 180°; C5-C6-C7-C8 55°; C8-C9-O10-C11 -157°; C9-O10-C11-C12 178°", "energy_above_the_lowest_kj_per_mol": 0.0}
{"conformer": "2", "shape": "C1-O2-C3-C4 -180°; C5-C6-C7-C8 -128°; C8-C9-O10-C11 -156°; C9-O10-C11-C12 178°", "energy_above_the_lowest_kj_per_mol": 0.4}
{"conformer": "3", "shape": "C1-O2-C3-C4 -179°; C5-C6-C7-C8 -30°; C8-C9-O10-C11 93°; C9-O10-C11-C12 -179°", "energy_above_the_lowest_kj_per_mol": 4.1}
{"conformer": "4", "shape": "C1-O2-C3-C4 1°; C5-C6-C7-C8 1°; C8-C9-O10-C11 94°; C9-O10-C11-C12 -178°", "energy_above_the_lowest_kj_per_mol": 6.1}
{"conformer": "5", "shape": "C1-O2-C3-C4 -1°; C5-C6-C7-C8 -136°; C8-C9-O10-C11 90°; C9-O10-C11-C12 179°", "energy_above_the_lowest_kj_per_mol": 6.2}